Calculated positions (Å) and forces (meV/Å, ±9), distorted molecules. Atoms in the order of the SMILES, hydrogens last

N=C(CC1CC1)C(=O)O

Energy above the relaxed shape: 3324 meV

Positions:
N1 -0.984 1.517 -0.869
C2 0.266 1.248 -0.430
C3 0.670 -0.161 0.011
C4 -0.271 -1.164 -0.048
C5 -0.057 -2.328 0.692
C6 -1.297 -1.351 0.980
C7 1.258 2.175 -0.606
O8 2.419 2.258 -0.361
O9 0.717 3.522 -0.966
H10 -1.498 0.783 -0.662
H11 1.002 0.039 1.049
H12 1.636 -0.472 -0.682
H13 -0.594 -1.443 -1.253
H14 0.566 -2.366 1.611
H15 -0.248 -3.403 0.472
H16 -1.203 -0.736 1.845
H17 -2.284 -1.581 0.656
H18 -0.351 3.359 -1.084

Forces:
N1 6527 4169 489
C2 -5957 -4527 -1740
C3 5389 4045 -875
C4 -3067 -1733 -6260
C5 -1073 -3656 4344
C6 629 -917 -352
C7 1554 8988 -733
O8 649 -2119 157
O9 -3335 -3207 -117
H10 -3415 -4605 989
H11 401 -625 -315
H12 -2062 957 1969
H13 572 980 3423
H14 65 687 -989
H15 -188 1293 -747
H16 18 182 470
H17 -426 -417 -16
H18 3717 507 303

CCNC(=O)NC(F)F

Energy above the relaxed shape: 442 meV

Positions:
C1 -0.730 2.458 -0.542
C2 -0.260 1.745 0.747
N3 0.514 0.563 0.473
C4 -0.110 -0.586 0.168
O5 -1.323 -0.711 0.214
N6 0.760 -1.616 -0.125
C7 0.268 -2.918 -0.412
F8 0.532 -3.678 0.689
F9 0.942 -3.502 -1.440
H10 -1.226 3.342 -0.271
H11 -1.279 1.741 -1.079
H12 0.152 2.783 -1.122
H13 0.465 2.439 1.414
H14 -1.064 1.472 1.403
H15 1.482 0.754 0.171
H16 1.739 -1.551 0.077
H17 -0.804 -2.835 -0.581

Forces:
C1 2486 -453 1250
C2 1981 2160 1068
N3 1512 1038 -152
C4 -200 -422 195
O5 205 -212 -231
N6 -295 -814 -1098
C7 528 959 903
F8 -257 -553 -301
F9 -397 376 376
H10 -1193 1004 116
H11 -1038 -468 -891
H12 -323 -340 138
H13 -1683 -1315 -1583
H14 -520 -88 46
H15 -1047 -615 237
H16 113 137 106
H17 127 -396 -180

C[Si](C)(C)/C=C(/C#N)C1CC1

Energy above the relaxed shape: 1909 meV

Positions:
C1 -0.171 -1.820 1.144
Si2 1.032 -1.037 -0.047
C3 0.597 -1.491 -1.804
C4 2.762 -1.616 0.345
C5 1.073 0.836 0.109
C6 -0.155 1.841 0.416
C7 0.306 3.091 0.439
N8 0.487 4.236 0.489
C9 -1.366 1.258 0.604
C10 -2.492 2.099 0.084
C11 -2.206 0.768 -0.548
H12 -0.030 -2.902 1.145
H13 -1.206 -1.619 0.871
H14 -0.012 -1.464 2.163
H15 -0.414 -1.176 -2.058
H16 1.285 -1.026 -2.511
H17 0.655 -2.572 -1.943
H18 3.494 -1.161 -0.324
H19 3.041 -1.365 1.369
H20 2.841 -2.699 0.236
H21 2.042 1.311 -0.022
H22 -1.533 0.771 1.556
H23 -3.371 2.196 0.700
H24 -2.226 2.984 -0.476
H25 -1.747 0.772 -1.525
H26 -2.889 -0.048 -0.362

Forces:
C1 -9 -14 27
Si2 -83 169 29
C3 -6 -10 -28
C4 17 2 27
C5 -3962 3084 1008
C6 9691 -6911 -2268
C7 -560 3283 385
N8 565 667 -53
C9 -4576 -413 892
C10 -1005 -220 91
C11 108 183 -178
H12 -3 -5 2
H13 -7 0 -3
H14 4 -5 -13
H15 -4 4 -4
H16 -11 -4 9
H17 5 -12 3
H18 -2 4 3
H19 -2 6 -21
H20 -8 -5 -7
H21 -116 273 46
H22 -45 -44 5
H23 -116 4 -91
H24 58 -28 68
H25 18 -14 -11
H26 50 5 79